Conformers, computed (isolated molecules, atoms numbered as in the SMILES, hydrogens last, from a machine-learned potential, ±0.4 kJ/mol)

OCc1ncc(Br)cn1

conformer: shape | energy above the lowest (kJ/mol)
1: H10-O1-C2-C3 1°; O1-C2-C3-N4 179°; hydrogen bond O1-H···N9 2.03 Å | 0.0
2: H10-O1-C2-C3 -180°; O1-C2-C3-N4 -89° | 19.6

OCc1ncc(C2CC2)cn1

1: H12-O1-C2-C3 0°; O1-C2-C3-N4 0°; C5-C6-C7-C8 -35°; hydrogen bond O1-H···N4 2.02 Å | 0.0
2: H12-O1-C2-C3 -178°; O1-C2-C3-N4 -89°; C5-C6-C7-C8 -35° | 21.5

OCc1ncc(Cl)cn1

1: H10-O1-C2-C3 1°; O1-C2-C3-N4 179°; hydrogen bond O1-H···N9 2.03 Å | 0.0
2: H10-O1-C2-C3 178°; O1-C2-C3-N4 -90° | 19.5

OCc1ncc(F)cn1

1: H10-O1-C2-C3 2°; O1-C2-C3-N4 -1°; hydrogen bond O1-H···N4 2.03 Å | 0.0
2: H10-O1-C2-C3 -179°; O1-C2-C3-N4 -91° | 18.9